## Bonds broken and formed, computed (isolated molecules, 298.15 K, bond dissociation enthalpies in kcal/mol, ±0.6 kcal/mol)

CC(=O)NCOC(=O)NCC(C)(C)C + bromine, BrBr -> CC(C)(C)Br + CC(=O)NCOC(=O)NCBr
Broken: C-C in CC(=O)NCOC(=O)NCC(C)(C)C 82.3, Br-Br in bromine, BrBr 46.0
Formed: C-Br in CC(C)(C)Br 71.1, C-Br in CC(=O)NCOC(=O)NCBr 65.2
ΔH = 128.3 - 136.3 = -8.0 kcal/mol

CC(=O)C1CC(CO)CO1 + hydrogen chloride, Cl -> CC(=O)C1OCC(CO)C1Cl + hydrogen, [H][H]
Broken: C-H in CC(=O)C1CC(CO)CO1 98.5, Cl-H in hydrogen chloride, Cl 103.0
Formed: C-Cl in CC(=O)C1OCC(CO)C1Cl 83.3, H-H in hydrogen, [H][H] 104.1
ΔH = 201.5 - 187.4 = 14.1 kcal/mol